Reaction enthalpies from bond strengths, computed (isolated molecules, 298.15 K, bond dissociation enthalpies in kJ/mol, from a machine-learned potential, ±3 kJ/mol):

CC(=O)c1cccc(CC[N+](=O)[O-])c1 + hydrogen bromide, Br -> bromomethane, CBr + O=Cc1cccc(CC[N+](=O)[O-])c1; broken C-C in CC(=O)c1cccc(CC[N+](=O)[O-])c1 357.3, Br-H in hydrogen bromide, Br 364.7; formed C-Br in bromomethane, CBr 293.5, C-H in O=Cc1cccc(CC[N+](=O)[O-])c1 381.7; ΔH 722.0 - 675.2 = 46.8 kJ/mol

CC(C)(C)CCc1cccc(C(=O)O)c1 + hydrogen fluoride, F -> O=C(O)c1cccc(CCF)c1 + isobutane, CC(C)C; broken C-C in CC(C)(C)CCc1cccc(C(=O)O)c1 362.8, F-H in hydrogen fluoride, F 570.3; formed C-F in O=C(O)c1cccc(CCF)c1 473.9, C-H in isobutane, CC(C)C 404.9; ΔH 933.1 - 878.8 = 54.3 kJ/mol

CC(C)(C)CCc1cccc(C(C)(C)C)c1 + hydrogen sulfide, S -> CC(C)(C)CCS + tert-butylbenzene, CC(C)(C)c1ccccc1; broken C-C in CC(C)(C)CCc1cccc(C(C)(C)C)c1 427.1, S-H in hydrogen sulfide, S 380.5; formed C-S in CC(C)(C)CCS 309.9, C-H in tert-butylbenzene, CC(C)(C)c1ccccc1 469.8; ΔH 807.6 - 779.7 = 27.9 kJ/mol

CC(C)(C)CCc1cccc(C(F)(F)F)c1 + chlorine, ClCl -> FC(F)(F)c1cccc(CCl)c1 + CC(C)(C)CCl; broken C-C in CC(C)(C)CCc1cccc(C(F)(F)F)c1 324.7, Cl-Cl in chlorine, ClCl 242.0; formed C-Cl in FC(F)(F)c1cccc(CCl)c1 297.6, C-Cl in CC(C)(C)CCl 360.1; ΔH 566.7 - 657.7 = -91.0 kJ/mol